# Electron affinities of radicals (calculated, gas phase, 298.15 K, ±0.6 kcal/mol)

| radical | anion | electron affinity (kcal/mol) |
| --- | --- | --- |
| [CH2]C(=O)c1nc2ccc(S(C)(=O)=O)cc2[nH]1 | [CH2-]C(=O)c1nc2ccc(S(C)(=O)=O)cc2[nH]1 | 65.4 |
| [CH2]S(=O)(=O)c1ccc2nc(C(C)=O)[nH]c2c1 | [CH2-]S(=O)(=O)c1ccc2nc(C(C)=O)[nH]c2c1 | 59.3 |
| CC(=O)C1=Nc2ccc(S(C)(=O)=O)cc2[N]1 | CC(=O)c1nc2ccc(S(C)(=O)=O)cc2[n-]1 | 96.1 |
| [CH2]C(=O)Nc1cc2ccc(C(F)(F)F)cc2o1 | [CH2-]C(=O)Nc1cc2ccc(C(F)(F)F)cc2o1 | 56.4 |
| CC(=O)[N]c1cc2ccc(C(F)(F)F)cc2o1 | CC(=O)[N-]c1cc2ccc(C(F)(F)F)cc2o1 | 71.6 |